# Calculated bonds broken and formed (isolated molecules, 298.15 K, bond dissociation enthalpies in kJ/mol, machine-learned potential, ±2 kJ/mol)

O=C(C=CO)CCl + [H][H] (hydrogen) → O (water) + C=CC(=O)CCl; broken O-C in O=C(C=CO)CCl 503, H-H in [H][H] (hydrogen) 435; formed O-H in O (water) 496, C-H in C=CC(=O)CCl 465; ΔH 938 - 961 = -23 kJ/mol

O=C(C=CO)Cc1ccc(C(F)(F)F)cc1 + CCl (chloromethane) → CCc1ccc(C(F)(F)F)cc1 + O=C(Cl)C=CO; broken C-C in O=C(C=CO)Cc1ccc(C(F)(F)F)cc1 315, C-Cl in CCl (chloromethane) 350; formed C-C in CCc1ccc(C(F)(F)F)cc1 325, C-Cl in O=C(Cl)C=CO 360; ΔH 665 - 685 = -20 kJ/mol

O=C(C=CO)Cc1ccc(Cl)cc1 + C (methane) → CC=CO + O=CCc1ccc(Cl)cc1; broken C-C in O=C(C=CO)Cc1ccc(Cl)cc1 452, C-H in C (methane) 438; formed C-C in CC=CO 427, C-H in O=CCc1ccc(Cl)cc1 374; ΔH 890 - 801 = 89 kJ/mol